Calculated positions (Å) and forces (eV/Å, ±0.009), distorted molecules. Atoms in the order of the SMILES, hydrogens last

# CC(=O)O[C@@H](Cc1ccccc1)B(O)O

Energy above the relaxed shape: 9.26 eV

28
positions, forces
C 3.34 -0.11 -0.74 -3.57 0.58 2.22
C 2.13 0.87 -0.78 -1.24 4.93 -3.95
O 2.05 1.77 -1.81 0.05 -4.83 5.58
O 1.22 0.80 0.25 1.63 -0.35 -0.53
C -0.11 1.42 0.28 1.64 -0.71 -8.88
C -1.03 0.64 0.92 -4.68 -5.18 2.17
C -1.44 -0.85 0.53 6.70 1.83 2.09
C -2.24 -1.11 -0.47 -2.64 -1.09 -2.15
C -2.33 -2.42 -0.94 8.79 -1.08 7.49
C -1.41 -3.46 -0.45 -2.73 4.76 0.74
C -0.55 -3.12 0.64 -3.56 -3.05 -5.52
C -0.43 -1.88 0.86 1.35 7.98 6.94
B -0.18 2.91 0.56 11.28 -5.44 -13.31
O -0.73 3.55 1.31 -10.02 8.84 13.34
O 0.69 3.65 -0.29 -3.89 3.34 5.21
H 3.69 -0.08 0.32 0.09 -0.20 -0.99
H 2.76 -1.07 -0.89 1.52 0.61 -0.35
H 3.99 0.33 -1.45 0.67 -0.64 -0.58
H -0.47 1.18 -1.07 0.92 1.45 3.36
H -0.74 0.66 1.91 0.79 -0.72 3.14
H -1.98 1.10 1.04 -0.63 1.03 -0.54
H -2.92 -0.41 -0.95 0.20 0.30 0.36
H -2.96 -2.55 -1.58 -6.91 -2.20 -7.37
H -1.52 -4.44 -0.71 -0.29 -2.43 -1.05
H 0.11 -3.83 0.80 3.30 -3.28 1.86
H 0.44 -1.64 1.96 -2.56 -0.21 -3.64
H -0.64 4.48 1.53 0.14 -0.57 -0.67
H 1.14 3.23 -0.89 3.66 -3.70 -4.97

# CO/C=C(\C)CF

Energy above the relaxed shape: 0.64 eV

16
positions, forces
C 0.56 -2.67 0.39 -0.01 0.04 -0.03
O -0.04 -1.42 0.69 -0.03 -0.12 0.03
C 0.44 -0.40 -0.07 -0.06 0.11 0.04
C -0.14 0.80 -0.09 0.31 -0.50 0.53
C -1.40 1.13 0.65 0.02 0.02 0.00
C 0.50 1.88 -0.89 4.39 -1.82 5.17
F -0.25 2.24 -1.81 -5.53 2.59 -6.76
H 0.17 -3.39 1.11 -0.01 -0.01 0.01
H 0.32 -2.99 -0.62 0.01 -0.01 0.00
H 1.65 -2.62 0.50 0.01 -0.01 0.01
H 1.34 -0.60 -0.63 0.01 0.01 0.02
H -2.15 1.53 -0.03 -0.04 0.01 0.00
H -1.21 1.90 1.41 0.00 -0.01 -0.01
H -1.80 0.25 1.15 -0.01 0.00 -0.01
H 1.43 1.55 -1.34 0.50 -0.23 0.41
H 0.68 2.77 -0.29 0.45 -0.07 0.59

# CC(=O)CCC(=O)/N=C/c1ccc(C#N)cc1

Energy above the relaxed shape: 5.00 eV

29
positions, forces
C 2.52 0.10 4.31 -3.08 -6.97 -1.84
C 2.03 0.41 2.94 0.58 2.95 -1.33
O 0.95 0.18 2.52 -2.60 -1.45 -0.24
C 2.92 1.27 1.94 -2.46 1.24 2.71
C 2.33 1.42 0.57 -1.37 3.54 1.48
C 2.15 0.13 -0.13 -5.57 1.45 -0.30
O 2.69 -0.87 0.14 2.01 -2.43 0.02
N 0.90 0.18 -1.00 2.19 0.59 0.13
C -0.12 -0.47 -0.59 0.21 2.13 -4.24
C -1.35 -0.53 -1.40 -1.62 0.30 -0.82
C -1.41 0.33 -2.60 -3.73 -5.50 2.50
C -2.59 0.06 -3.45 0.54 -0.54 4.74
C -3.70 -0.68 -2.93 2.33 -0.83 1.94
C -4.92 -0.79 -3.65 0.36 0.09 -0.63
N -5.80 -0.86 -4.40 -0.28 -0.02 0.21
C -3.54 -1.50 -1.67 -0.26 2.71 -3.80
C -2.46 -1.50 -0.92 2.01 10.46 -10.29
H 2.88 0.88 4.74 2.87 4.92 2.73
H 3.28 -0.69 4.04 -0.27 0.76 1.03
H 1.70 -0.36 5.02 1.53 0.81 -1.82
H 3.69 0.65 1.84 4.33 -1.93 -0.19
H 3.15 2.25 2.50 0.04 -1.29 -1.12
H 1.35 2.08 0.79 1.80 -1.83 -1.45
H 3.02 2.04 0.00 -0.22 0.13 -0.15
H -0.04 -1.02 0.22 0.03 -2.87 4.47
H -0.53 0.80 -2.85 1.31 1.33 -0.74
H -2.64 0.70 -4.22 -0.74 1.34 -2.91
H -4.31 -2.10 -1.41 -2.87 -1.98 0.59
H -2.17 -2.01 -0.25 2.94 -7.13 9.31

# C=COC(=O)C[SiH3]

Energy above the relaxed shape: 3.30 eV

15
positions, forces
C -1.55 -0.82 -2.59 -0.31 -2.80 1.02
C -1.24 -1.13 -1.30 0.64 -0.68 -1.31
O -0.09 -0.54 -0.71 -4.09 1.21 -6.84
C 0.19 -0.94 0.39 8.21 2.93 8.48
O -0.09 -1.65 1.30 -2.49 -1.91 -0.84
C 1.48 0.08 0.87 -0.55 2.11 -1.13
Si 0.81 1.67 1.77 -4.98 -1.14 -2.00
H -2.18 -1.64 -3.13 0.79 2.15 0.99
H -0.99 -0.08 -3.17 -0.35 -0.23 0.34
H -1.50 -1.97 -0.61 -0.71 0.68 -1.22
H 2.11 -0.36 1.62 0.42 -0.85 0.08
H 2.17 0.68 0.08 -1.62 -1.84 1.33
H -0.39 1.58 2.85 1.91 -0.21 -0.66
H 1.81 2.59 1.90 2.06 1.53 0.95
H -0.13 2.47 0.72 1.08 -0.95 0.82

# C=CC[C@@H](Cl)CCC(C)C

Energy above the relaxed shape: 1.83 eV

27
positions, forces
C -2.03 -2.97 1.26 0.00 0.00 0.03
C -0.70 -2.85 1.34 0.01 0.00 -0.01
C 0.23 -2.91 0.17 -0.03 0.02 -0.03
C 1.03 -1.62 0.01 0.03 0.04 -0.01
Cl 2.29 -1.89 -1.24 -0.01 -0.01 0.00
C 0.17 -0.43 -0.35 -0.09 0.04 0.01
C 0.93 0.89 -0.37 0.21 0.28 0.04
C 0.08 2.09 -0.78 -2.18 -1.18 1.20
C 0.71 3.38 -0.69 6.47 -1.02 -5.41
C -1.06 2.35 0.20 -1.09 -1.06 0.32
H -2.65 -2.93 2.14 0.01 0.00 -0.01
H -2.52 -3.11 0.31 -0.01 0.00 -0.02
H -0.24 -2.71 2.31 0.00 0.00 0.01
H 0.93 -3.74 0.29 0.00 0.00 0.00
H -0.33 -3.09 -0.75 0.01 0.00 0.02
H 1.58 -1.42 0.93 0.00 0.00 -0.01
H -0.64 -0.39 0.38 0.01 0.01 -0.02
H -0.28 -0.61 -1.33 0.00 -0.01 0.00
H 1.35 1.08 0.62 0.00 -0.01 -0.02
H 1.78 0.81 -1.06 0.02 0.06 -0.02
H -0.35 1.88 -1.76 0.15 0.29 -0.01
H 0.37 4.20 -1.22 -1.47 1.56 -0.28
H 1.76 3.18 -1.62 -2.21 0.65 2.11
H 1.40 3.58 0.06 0.34 0.42 2.00
H -0.67 2.51 1.20 0.02 -0.02 -0.03
H -1.76 1.52 0.24 -0.19 -0.01 0.15
H -1.62 3.24 -0.09 0.01 -0.06 -0.01

# O=CN(CCF)CB(O)O

Energy above the relaxed shape: 6.25 eV

19
positions, forces
O 0.86 -0.05 -2.37 2.68 -5.87 -7.16
C 0.43 0.68 -1.62 0.36 7.95 6.39
N 0.15 0.31 -0.35 -3.13 3.64 1.45
C -0.47 1.41 0.50 1.18 -4.88 4.48
C -1.88 1.72 0.70 -2.08 0.03 -6.61
F -2.60 0.65 1.13 -0.15 -0.18 0.49
C -0.05 -1.05 -0.01 -6.35 -0.98 2.13
B 1.21 -1.85 0.09 -8.08 -2.18 13.79
O 2.02 -2.02 -0.72 12.01 -7.82 -1.77
O 1.29 -2.61 1.35 -8.72 5.42 -3.12
H 0.76 1.93 -1.65 -1.65 -2.76 -0.24
H -0.15 1.16 1.59 0.21 0.09 -1.63
H 0.07 2.19 0.25 2.06 4.12 -1.11
H -2.16 2.61 1.21 0.41 0.40 0.88
H -2.23 1.96 -0.50 0.19 -0.63 2.98
H -0.86 -1.12 1.08 3.01 0.32 -3.19
H -0.80 -1.55 -0.74 1.17 0.61 0.67
H 1.82 -1.50 -1.33 -1.75 6.87 -9.79
H 2.05 -2.96 1.49 8.62 -4.17 1.37

# C/C(=C/CCl)C(=O)O

Energy above the relaxed shape: 1.04 eV

15
positions, forces
C 0.26 -1.88 -0.21 -4.09 -0.64 -2.97
C -0.08 -0.42 0.04 8.23 -1.16 -1.87
C 1.02 0.42 -0.11 -2.26 -1.03 0.78
C 1.01 1.87 0.09 -1.71 0.42 0.02
Cl 2.10 2.63 -1.02 0.85 0.66 -0.87
C -1.34 0.00 0.30 -4.78 0.54 0.80
O -1.70 0.99 0.88 0.29 0.94 0.34
O -2.29 -0.88 -0.11 -0.96 0.17 0.50
H -0.41 -2.24 -1.21 1.64 0.84 2.63
H -0.10 -2.50 0.58 -0.24 -0.47 0.54
H 1.24 -2.19 -0.48 1.23 0.56 0.02
H 2.00 0.03 -0.29 0.19 -0.54 -0.21
H 0.01 2.29 -0.04 0.47 -0.13 0.08
H 1.34 2.10 1.08 0.27 0.25 0.84
H -3.12 -0.53 0.28 0.88 -0.40 -0.62

# N#C[C@@H](O)CC(=O)CCF

Energy above the relaxed shape: 9.35 eV

18
positions, forces
N -1.21 0.52 3.10 3.43 5.30 -8.10
C -0.72 1.21 2.10 -6.26 -7.76 13.28
C 0.16 1.89 1.29 -12.52 3.23 -4.22
O 1.31 1.91 1.51 16.10 -1.77 2.60
C -0.25 1.14 0.01 2.37 9.04 -0.76
C 0.24 -0.10 0.03 6.04 -8.58 -3.56
O 1.40 -0.51 0.52 -5.39 1.80 -1.49
C -0.48 -0.92 -1.20 5.63 -0.83 2.01
C -0.06 -2.33 -1.28 9.55 2.12 10.71
F -0.38 -3.16 -2.07 -7.47 -7.90 -9.67
H -0.24 2.96 1.38 0.01 -0.87 -0.99
H 1.78 1.00 1.32 -1.25 1.82 0.55
H 0.41 1.83 -0.73 -1.21 -1.96 0.64
H -1.22 1.37 -0.24 -2.35 -0.29 -0.69
H -1.36 -1.17 -0.99 -8.63 0.20 2.07
H -0.41 -0.60 -2.18 0.41 1.76 -1.40
H 0.95 -2.34 -1.51 3.41 1.69 0.27
H 0.26 -3.12 -0.24 -1.86 3.01 -1.24